Tautomers (computed, gas phase, 298.15 K, ±3 kJ/mol)

| tautomer A | tautomer B | ΔH (A to B) (kJ/mol) | ΔG (A to B) (kJ/mol) |
| --- | --- | --- | --- |
| CCc1cccc(C(=O)CCc2ccccc2)c1 | CCc1cccc(C(O)=CCc2ccccc2)c1 | 47.5 | 46.3 |
| CCc1cccc(C(=O)CF)c1 | CCc1cccc(C(O)=CF)c1 | 34.7 | 36.1 |
| CCc1cccc(C(=O)CN)c1 | CCc1cccc(C(O)C=N)c1 | 37.7 | 40.9 |
| CCc1cccc(C(=O)CN)c1 | CCc1cccc(C(O)=CN)c1 | 29.4 | 31.7 |
| CCc1cccc(C(=O)CNC(C)=O)c1 | CCc1cccc(C(O)=CN=C(C)O)c1 | 72.3 | 74.9 |
| CCc1cccc(C(=O)CNC(C)=O)c1 | C=C(O)NC=C(O)c1cccc(CC)c1 | 141.1 | 145.2 |
| CCc1cccc(C(=O)CNC(C)=O)c1 | CCc1cccc(C(O)=CNC(C)=O)c1 | 33.8 | 38.3 |
| CCc1cccc(C(=O)CNC(C)=O)c1 | C=C(O)NCC(=O)c1cccc(CC)c1 | 109.2 | 113.1 |
| CCc1cccc(C(=O)COC(C)=O)c1 | C=C(O)OCC(=O)c1cccc(CC)c1 | 112.6 | 116.3 |
| CCc1cccc(C(=O)COC(C)=O)c1 | CCc1cccc(C(O)=COC(C)=O)c1 | 38.9 | 36.8 |
| CCc1cccc(C(=O)COC(C)=O)c1 | C=C(O)OC=C(O)c1cccc(CC)c1 | 146.0 | 146.8 |
| CCc1cccc(C(=O)COC)c1 | CCc1cccc(C(O)=COC)c1 | 27.1 | 26.3 |
| CCc1cccc(C(=O)CS(C)(=O)=O)c1 | CCc1cccc(C(O)=CS(C)(=O)=O)c1 | 17.6 | 19.2 |
| CCc1cccc(C(=O)CSC)c1 | CCc1cccc(C(O)=CSC)c1 | 30.9 | 31.1 |
| CN(C)CC(=O)c1cccc(Br)c1 | CN(C)C=C(O)c1cccc(Br)c1 | 21.5 | 20.9 |
| CN(C)CC(=O)c1cccc(C(=O)O)c1 | CN(C)C=C(O)c1cccc(C(=O)O)c1 | 22.0 | 21.8 |
| CN(C)CC(=O)c1cccc(C(C)(C)C)c1 | CN(C)C=C(O)c1cccc(C(C)(C)C)c1 | 24.3 | 24.1 |
| CN(C)CC(=O)c1cccc(C(F)(F)F)c1 | CN(C)C=C(O)c1cccc(C(F)(F)F)c1 | 20.8 | 20.2 |